## Conformers (calculated, isolated molecules, atoms numbered as in the SMILES, hydrogens last, machine-learned potential, ±0.1 kcal/mol)

### CS[C@@H]1C[C@@H]2CCC[C@H]3CC[C@@H]3[C@@H]2N[C@@H]1C(N)=O

| conformer | shape | ΔE (kcal/mol) |
| --- | --- | --- |
| 1 | C1-S2-C3-C4 -138°; N14-C15-C16-N17 14°; C15-C16-N17-H41 174°; S2 on C3 axial; C6 on C5 axial; C12 on C13 equatorial; C16 on C15 equatorial | 0.00 |
| 2 | C1-S2-C3-C4 -135°; N14-C15-C16-N17 16°; C15-C16-N17-H41 175°; S2 on C3 axial; C6 on C5 axial; C12 on C13 equatorial; C16 on C15 equatorial | 3.70 |
| 3 | C1-S2-C3-C4 -146°; N14-C15-C16-N17 -17°; C15-C16-N17-H41 -24° | 5.05 |
| 4 | C1-S2-C3-C4 76°; N14-C15-C16-N17 -160°; C15-C16-N17-H41 177°; hydrogen bond N14-H···O18 2.15 Å | 5.37 |
| 5 | C1-S2-C3-C4 43°; N14-C15-C16-N17 144°; C15-C16-N17-H41 171°; hydrogen bond N14-H···O18 2.13 Å | 6.03 |

### CS[C@@H]1C[C@@H]2CCC[C@H]3CC[C@H]3[C@H]2N[C@H]1C(N)=O

| conformer | shape | ΔE (kcal/mol) |
| --- | --- | --- |
| 1 | C1-S2-C3-C4 -158°; N14-C15-C16-N17 42°; C15-C16-N17-H41 -15°; S2 on C3 equatorial; C6 on C5 equatorial; C12 on C13 equatorial; C16 on C15 equatorial | 0.00 |
| 2 | C1-S2-C3-C4 75°; N14-C15-C16-N17 42°; C15-C16-N17-H41 -178°; S2 on C3 equatorial; C6 on C5 equatorial; C12 on C13 equatorial; C16 on C15 equatorial | 0.02 |
| 3 | C1-S2-C3-C4 -74°; N14-C15-C16-N17 -125°; C15-C16-N17-H41 -15°; S2 on C3 equatorial; C6 on C5 equatorial; C12 on C13 equatorial; C16 on C15 equatorial | 0.86 |
| 4 | C1-S2-C3-C4 -145°; N14-C15-C16-N17 -132°; C15-C16-N17-H41 -14°; S2 on C3 equatorial; C6 on C5 equatorial; C12 on C13 equatorial; C16 on C15 equatorial | 0.89 |
| 5 | C1-S2-C3-C4 -68°; N14-C15-C16-N17 44°; C15-C16-N17-H41 -175°; S2 on C3 equatorial; C6 on C5 equatorial; C12 on C13 equatorial; C16 on C15 equatorial | 1.26 |

### C=CCc1cccc(Cc2ccc(C)cc2)c1

| conformer | shape | ΔE (kcal/mol) |
| --- | --- | --- |
| 1 | C1-C2-C3-C4 2°; C2-C3-C4-C5 87°; C7-C8-C9-C10 130°; C8-C9-C10-C11 -62° | 0.00 |
| 2 | C1-C2-C3-C4 119°; C2-C3-C4-C5 117°; C7-C8-C9-C10 142°; C8-C9-C10-C11 110° | 0.11 |
| 3 | C1-C2-C3-C4 0°; C2-C3-C4-C5 91°; C7-C8-C9-C10 54°; C8-C9-C10-C11 59° | 0.12 |
| 4 | C1-C2-C3-C4 120°; C2-C3-C4-C5 113°; C7-C8-C9-C10 61°; C8-C9-C10-C11 50° | 0.19 |
| 5 | C1-C2-C3-C4 120°; C2-C3-C4-C5 -73°; C7-C8-C9-C10 119°; C8-C9-C10-C11 -63° | 0.19 |

### CCO[C@@H](C)OCSc1c(N)c(Cl)nc2nnn(/C=N\O)c12

| conformer | shape | ΔE (kcal/mol) |
| --- | --- | --- |
| 1 | C1-C2-O3-C4 -170°; C2-O3-C4-C5 -54°; O3-C4-O6-C7 66°; C4-O6-C7-S8 118°; O6-C7-S8-C9 -63° | 0.00 |
| 2 | C1-C2-O3-C4 166°; C2-O3-C4-C5 -54°; O3-C4-O6-C7 110°; C4-O6-C7-S8 -88°; O6-C7-S8-C9 75°; hydrogen bond O21-H···N17 1.79 Å | 0.70 |
| 3 | C1-C2-O3-C4 -178°; C2-O3-C4-C5 170°; O3-C4-O6-C7 171°; C4-O6-C7-S8 -66°; O6-C7-S8-C9 -43° | 2.08 |
| 4 | C1-C2-O3-C4 -89°; C2-O3-C4-C5 166°; O3-C4-O6-C7 146°; C4-O6-C7-S8 -164°; O6-C7-S8-C9 67° | 2.56 |

### C[C@@]1(CNc2cccnc2)CCCc2ccncc2C1

| conformer | shape | ΔE (kcal/mol) |
| --- | --- | --- |
| 1 | C1-C2-C3-N4 -57°; C2-C3-N4-C5 -177°; C3-N4-C5-C6 -167° | 0.00 |
| 2 | C1-C2-C3-N4 -59°; C2-C3-N4-C5 -117°; C3-N4-C5-C6 -156° | 0.04 |
| 3 | C1-C2-C3-N4 -178°; C2-C3-N4-C5 -179°; C3-N4-C5-C6 15° | 0.11 |
| 4 | C1-C2-C3-N4 -176°; C2-C3-N4-C5 -116°; C3-N4-C5-C6 -157° | 0.26 |
| 5 | C1-C2-C3-N4 -171°; C2-C3-N4-C5 -178°; C3-N4-C5-C6 168° | 1.70 |

### NC(=O)[C@@H](Cl)c1ccccc1

| conformer | shape | ΔE (kcal/mol) |
| --- | --- | --- |
| 1 | H12-N1-C2-O3 -167°; N1-C2-C4-Cl5 -23°; C2-C4-C6-C7 124° | 0.00 |
| 2 | H12-N1-C2-O3 -8°; N1-C2-C4-Cl5 -22°; C2-C4-C6-C7 132° | 0.03 |
| 3 | H12-N1-C2-O3 -10°; N1-C2-C4-Cl5 -176°; C2-C4-C6-C7 117° | 2.39 |
| 4 | H12-N1-C2-O3 -12°; N1-C2-C4-Cl5 153°; C2-C4-C6-C7 123° | 2.41 |